Heats of reaction (computed, isolated molecules, 298.15 K, machine-learned potential, ±0.6 kcal/mol):

reaction: type, ΔH (kcal/mol)
CCCC(N)CNC(C)=O + ClCl → CCCC(N)(Cl)CNC(C)=O + Cl: chlorination of a saturated carbon, -37.1
CCCC(N)CNC(C)=O + ClCl → CCCC(N)CNC(=O)CCl + Cl: chlorination of a saturated carbon, -26.3
CCCC(N)CNC(C)=O + O → CC(=O)O + CCCC(N)CN: hydrolysis of the C(=O)-N bond, 6.2
CCCC(N)CNC(C)=O + C → CC + CCC(N)CNC(C)=O: exchange of groups with methane, 2.1
CCCC(N)CNC(C)=O + C → CCCCN + CCNC(C)=O: exchange of groups with methane, 7.5
CCCC(N)CS + ClCl → CCC(Cl)C(N)CS + Cl: chlorination of a saturated carbon, -31.8
CCCC(N)CS + C → CC(N)CS + CCC: exchange of groups with methane, 2.1
CCCC(N)CS + ClCl → CCCC(N)C(S)Cl + Cl: chlorination of a saturated carbon, -28.6
CCCC(N)CSC + ClCl → CCCC(N)CSCCl + Cl: chlorination of a saturated carbon, -27.7
CCCC(N)CSC + OO → CCCC(N)CS(C)=O + O: oxidation of the sulfur atom with hydrogen peroxide, -52.2
CCCC(N)CSC + C → CCC + CSCC(C)N: exchange of groups with methane, 2.1
CCCC(N)CSC + C → CC + CCC(N)CSC: exchange of groups with methane, 2.2
CCCC(N)CSC + ClCl → CSCC(N)CCCCl + Cl: chlorination of a saturated carbon, -28.5
CN(C)CC(N)CBr + ClCl → CN(C)C(Cl)C(N)CBr + Cl: chlorination of a saturated carbon, -35.6
CN(C)CC(N)CBr → C=C(N)CN(C)C + Br: loss of hydrogen bromide, 9.9
CN(C)CC(N)CBr + C → CBr + CC(N)CN(C)C: exchange of groups with methane, 4.7
CN(C)CC(N)CBr + C → CCN(C)C + NCCBr: exchange of groups with methane, 6.9
CN(C)CC(N)CBr + Cl → CN(C)CC(N)CCl + Br: exchange of bromine for chlorine, 2.2
CN(C)CC(N)CBr + ClCl → CN(CCl)CC(N)CBr + Cl: chlorination of a saturated carbon, -33.3
CN(C)CC(N)CBr + N → CN(C)CC(N)CN + Br: exchange of bromine for amino, 5.9